Conformers, calculated (isolated molecules, atoms numbered as in the SMILES, hydrogens last, ±0.1 kcal/mol)

**C=C[C@H](CC(=O)O)S/C=C/Cl**

conformer,shape,energy above the lowest (kcal/mol)
1,C1-C2-C3-C4 11°; C2-C3-C4-C5 167°; C3-C4-C5-O6 -29°; C4-C5-O7-H18 177°; C2-C3-S8-C9 60°,0.00
2,C1-C2-C3-C4 12°; C2-C3-C4-C5 61°; C3-C4-C5-O6 -133°; C4-C5-O7-H18 179°; C2-C3-S8-C9 62°,0.55
3,C1-C2-C3-C4 -130°; C2-C3-C4-C5 166°; C3-C4-C5-O6 -33°; C4-C5-O7-H18 178°; C2-C3-S8-C9 -75°,0.99
4,C1-C2-C3-C4 -120°; C2-C3-C4-C5 72°; C3-C4-C5-O6 26°; C4-C5-O7-H18 -177°; C2-C3-S8-C9 -62°,1.36
5,C1-C2-C3-C4 -121°; C2-C3-C4-C5 170°; C3-C4-C5-O6 -22°; C4-C5-O7-H18 178°; C2-C3-S8-C9 -114°,1.69

**C=C[C@H](CC(=O)O)S/C=C/N**

conformer,shape,energy above the lowest (kcal/mol)
1,C1-C2-C3-C4 12°; C2-C3-C4-C5 -178°; C3-C4-C5-O6 122°; C4-C5-O7-H18 178°; C2-C3-S8-C9 75°,0.00
2,C1-C2-C3-C4 -132°; C2-C3-C4-C5 166°; C3-C4-C5-O6 -35°; C4-C5-O7-H18 178°; C2-C3-S8-C9 -76°,0.45
3,C1-C2-C3-C4 -130°; C2-C3-C4-C5 167°; C3-C4-C5-O6 -34°; C4-C5-O7-H18 178°; C2-C3-S8-C9 -69°,0.59
4,C1-C2-C3-C4 -118°; C2-C3-C4-C5 55°; C3-C4-C5-O6 -119°; C4-C5-O7-H18 -179°; C2-C3-S8-C9 61°,1.39
5,C1-C2-C3-C4 -119°; C2-C3-C4-C5 177°; C3-C4-C5-O6 125°; C4-C5-O7-H18 178°; C2-C3-S8-C9 -162°,1.54